Deprotonation enthalpies, calculated (gas phase, 298.15 K, machine-learned potential, ±2 kJ/mol):

**NCCC(=O)Nc1cccc(N)c1**

ion formed: atom, deprotonation enthalpy (kJ/mol)
- NCCC(=O)[N-]c1cccc(N)c1: N, 1458
- [NH-]c1cccc(NC(=O)CCN)c1: N, 1525
- NC[CH-]C(=O)Nc1cccc(N)c1: C, 1528

**CC(Cl)C=O**

- C[C-](Cl)C=O: C, 1487

**CS(=O)(=O)CC(=O)c1cccc(C(F)(F)F)c1**

- CS(=O)(=O)[CH-]C(=O)c1cccc(C(F)(F)F)c1: C, 1395
- [CH2-]S(=O)(=O)CC(=O)c1cccc(C(F)(F)F)c1: C, 1483

**CP(C)C(O)Cc1ccnnn1**

- CP(C)C([O-])Cc1ccnnn1: O, 1461